Bond lengths and angles, calculated (isolated molecules, atoms numbered as in the SMILES, hydrogens last)

**O=P(O)(O)O[C@H](CO)[C@@H]1CO1**

bond: length (Å)
O1=P2: 1.462
P2-O3: 1.567
P2-O4: 1.571
P2-O5: 1.590
O5-C6: 1.433
C6-C7: 1.518
C7-O8: 1.422
C6-C9: 1.500
C9-C10: 1.458
C10-O11: 1.433
O11-C9: 1.425

angle: value (degrees)
O1-P2-O3: 117.7
O1-P2-O4: 116.2
O1-P2-O5: 112.4
O3-P2-O4: 99.5
O3-P2-O5: 105.8
O4-P2-O5: 103.4
P2-O5-C6: 118.9
O5-C6-C7: 110.5
O5-C6-C9: 106.8
C7-C6-C9: 110.9
C6-C7-O8: 112.2
C6-C9-C10: 120.7
C6-C9-O11: 114.2
C10-C9-O11: 59.6

**O=P(O)(O)O[C@H](CO)CCl**

bond: length (Å)
O1=P2: 1.455
P2-O3: 1.568
P2-O4: 1.576
P2-O5: 1.593
O5-C6: 1.435
C6-C7: 1.519
C7-O8: 1.422
C6-C9: 1.514
C9-Cl10: 1.780

angle: value (degrees)
O1-P2-O3: 114.6
O1-P2-O4: 117.6
O1-P2-O5: 112.8
O3-P2-O4: 101.5
O3-P2-O5: 103.9
O4-P2-O5: 105.0
P2-O5-C6: 119.0
O5-C6-C7: 109.9
O5-C6-C9: 104.9
C7-C6-C9: 112.9
C6-C7-O8: 111.8
C6-C9-Cl10: 110.7